## Vibrations of CC(C)(C)COCOCc1cccs1, C11H18O2S (calculated, isolated molecules, harmonic)

Vibrational wavenumbers, cm⁻¹: 16, 22, 31, 42, 87, 116, 172, 202, 230, 241, 264, 268, 316, 333, 334, 348, 408, 414, 446, 499, 503, 574, 630, 653, 693, 715, 766, 779, 846, 873, 917, 932, 945, 948, 955, 959, 965, 1001, 1002, 1060, 1064, 1086, 1093, 1100, 1157, 1191, 1204, 1239, 1256, 1264, 1308, 1311, 1325, 1336, 1386, 1399, 1401, 1404, 1410, 1432, 1445, 1480, 1484, 1492, 1495, 1498, 1504, 1512, 1514, 1525, 1529, 1580, 2984, 3024, 3025, 3031, 3036, 3042, 3045, 3096, 3097, 3099, 3101, 3107, 3114, 3117, 3125, 3206, 3225, 3253
Zero-point energy: 721.7 kJ/mol
Entropy at 298.15 K (vibrations below 60 cm^-1 counted as 60): 519.6 J/(mol K)
Rotational constants (GHz): 1.481, 0.261, 0.246